Relaxed molecules, calculated positions (Å). Atoms in no particular order

atom x y z
O1 -0.038 -1.805 1.635
H2 1.909 2.735 1.282
H3 2.471 0.373 1.639
C4 0.915 2.398 -0.594
C5 -0.955 -1.673 0.638
N6 0.540 3.730 -0.762
H7 1.127 4.393 -0.285
C8 1.232 -2.305 1.337
H9 -2.440 -0.146 -1.082
C10 -2.967 -0.442 -0.171
H11 0.379 4.000 -1.718
H12 2.940 -1.935 0.197
H13 -3.133 -2.278 -0.713
C14 1.872 -1.766 0.075
C15 -1.966 -0.615 0.957
H16 -2.467 -0.890 1.885
C17 0.543 1.427 -1.525
O18 1.759 -3.022 2.127
H19 0.551 -0.648 -2.042
C20 1.616 1.996 0.548
C21 1.557 -0.315 -0.180
H22 -1.418 0.312 1.144
C23 1.930 0.661 0.745
O24 -3.737 -1.606 -0.386
H25 -3.667 0.350 0.086
H26 0.000 1.720 -2.414
C27 0.861 0.091 -1.315
O28 -0.940 -2.360 -0.351
H29 1.527 -2.380 -0.755

Bonds of each atom but hydrogen, with their lengths:
O1: C5 1.361, C8 1.397
C4: N6 1.394, C17 1.396, C20 1.399
C5: O1 1.361, C15 1.498, O28 1.204
N6: C4 1.394, H7 1.006, H11 1.006
C8: O1 1.397, C14 1.514, O18 1.190
C10: H9 1.093, C15 1.518, O24 1.412, H25 1.088
C14: C8 1.514, H12 1.088, C21 1.507, H29 1.089
C15: C5 1.498, C10 1.518, H16 1.090, H22 1.093
C17: C4 1.396, H26 1.082, C27 1.389
O18: C8 1.190
C20: H2 1.082, C4 1.399, C23 1.386
C21: C14 1.507, C23 1.395, C27 1.392
C23: H3 1.084, C20 1.386, C21 1.395
O24: C10 1.412, H13 0.961
C27: C17 1.389, H19 1.082, C21 1.392
O28: C5 1.204

Double bonds: C5=O28, C8=O18
Aromatic bonds: C4:C17, C4:C20, C17:C27, C20:C23, C21:C23, C21:C27

SMILES: Nc1ccc(CC(=O)OC(=O)CCO)cc1

Atoms in the order of the SMILES: N6, C4, C17, C27, C21, C14, C8, O18, O1, C5, O28, C15, C10, O24, C23, C20

---

atom x y z
C1 -0.421 -1.757 0.162
C2 -2.273 0.739 0.700
H3 -3.352 0.647 0.494
H4 3.388 2.040 2.072
C5 1.025 -0.162 -1.091
C6 1.687 1.218 -1.142
H7 0.948 1.989 -1.364
H8 2.413 1.243 -1.956
H9 0.465 -2.260 0.565
C10 -0.087 -0.284 -0.054
N11 -1.611 -1.911 0.994
H12 -1.860 -2.886 1.080
C13 2.364 1.557 0.108
C14 -1.346 0.477 -0.461
O15 -1.888 1.085 1.792
H16 1.797 -0.904 -0.876
H17 -1.886 -0.064 -1.240
H18 0.625 -0.395 -2.082
H19 -1.437 -1.562 1.928
C20 2.911 1.807 1.153
H21 0.268 0.137 0.891
H22 -1.087 1.460 -0.865
H23 -0.638 -2.212 -0.809

Bonds of each atom but hydrogen, with their lengths:
C1: H9 1.096, C10 1.526, N11 1.460, H23 1.094
C2: H3 1.102, C14 1.509, O15 1.208
C5: C6 1.531, C10 1.525, H16 1.092, H18 1.094
C6: C5 1.531, H7 1.091, H8 1.091, C13 1.461
C10: C1 1.526, C5 1.525, C14 1.526, H21 1.094
N11: C1 1.460, H12 1.010, H19 1.012
C13: C6 1.461, C20 1.206
C14: C2 1.509, C10 1.526, H17 1.091, H22 1.094
O15: C2 1.208
C20: H4 1.061, C13 1.206

Double bond: C2=O15
Triple bond: C13#C20

SMILES: C#CCC[C@H](CN)CC=O

Atoms in the order of the SMILES: C20, C13, C6, C5, C10, C1, N11, C14, C2, O15

---

atom x y z
O1 -1.209 2.131 2.282
C2 -0.489 -0.585 -0.177
H3 0.290 -2.498 -0.331
H4 1.249 0.398 1.393
C5 0.269 -1.498 -0.747
H6 2.321 -0.898 -3.759
H7 -2.124 2.195 2.015
C8 1.732 -1.064 -2.893
O9 0.799 1.057 1.923
C10 1.053 -1.244 -1.911
B11 -0.506 1.198 1.585
H12 -2.212 0.475 0.167
C13 -1.174 0.333 0.453

Bonds of each atom but hydrogen, with their lengths:
O1: H7 0.955, B11 1.360
C2: C5 1.316, C13 1.307
C5: C2 1.316, H3 1.083, C10 1.426
C8: H6 1.060, C10 1.207
O9: H4 0.958, B11 1.355
C10: C5 1.426, C8 1.207
B11: O1 1.360, O9 1.355, C13 1.573
C13: C2 1.307, B11 1.573, H12 1.086

Double bonds: C2=C5, C2=C13
Triple bond: C8#C10

SMILES: C#CC=C=CB(O)O

Atoms in the order of the SMILES: C8, C10, C5, C2, C13, B11, O1, O9

---

atom x y z
C1 1.605 -0.815 0.612
C2 0.660 0.119 0.184
H3 -2.877 -1.726 2.172
O4 -1.120 0.583 -2.091
C5 2.446 1.710 -0.196
H6 0.366 2.142 -0.492
C7 2.956 -0.495 0.621
H8 -0.165 0.693 -2.016
H9 -4.449 -1.262 0.297
N10 -1.251 -0.879 1.250
H11 2.766 2.698 -0.494
H12 1.264 -1.787 0.941
C13 3.381 0.766 0.211
H14 4.432 1.013 0.217
C15 -3.413 -0.968 0.227
C16 -2.925 -0.347 -0.909
H17 3.678 -1.228 0.948
C18 -2.536 -1.226 1.276
C19 -1.585 0.014 -0.947
C20 -0.776 -0.247 0.169
H21 -3.548 -0.147 -1.769
C22 1.092 1.389 -0.210

Bonds of each atom but hydrogen, with their lengths:
C1: C2 1.396, C7 1.388, H12 1.081
C2: C1 1.396, C20 1.482, C22 1.398
O4: H8 0.964, C19 1.360
C5: H11 1.080, C13 1.390, C22 1.392
C7: C1 1.388, C13 1.392, H17 1.080
N10: C18 1.331, C20 1.339
C13: C5 1.390, C7 1.392, H14 1.080
C15: H9 1.079, C16 1.384, C18 1.391
C16: C15 1.384, C19 1.388, H21 1.081
C18: H3 1.081, N10 1.331, C15 1.391
C19: O4 1.360, C16 1.388, C20 1.403
C20: C2 1.482, N10 1.339, C19 1.403
C22: C2 1.398, C5 1.392, H6 1.083

Aromatic bonds: C1:C2, C1:C7, C2:C22, C5:C13, C5:C22, C7:C13, N10:C18, N10:C20, C15:C16, C15:C18, C16:C19, C19:C20

SMILES: Oc1cccnc1-c1ccccc1

Atoms in the order of the SMILES: O4, C19, C16, C15, C18, N10, C20, C2, C22, C5, C13, C7, C1

---

atom x y z
O1 4.493 2.180 -3.987
O2 5.620 1.441 -2.292
C3 -2.907 -1.774 3.361
N4 4.573 1.657 -2.885
H5 -2.897 -2.236 4.337
C6 -1.734 -1.400 2.719
C7 -4.172 -0.954 1.467
C8 -0.477 -0.435 0.836
C9 2.122 1.501 -2.870
H10 0.000 1.306 -2.720
H11 -0.784 -1.574 3.207
F12 -5.250 -1.899 3.326
H13 0.398 -0.678 1.427
H14 2.253 -0.168 0.619
C15 3.325 1.262 -2.227
H16 -5.132 -0.794 1.001
H17 2.117 1.967 -3.841
C18 2.203 0.296 -0.355
C19 -1.750 -0.803 1.454
H20 -1.187 0.403 -0.952
C21 -4.108 -1.544 2.720
H22 -3.044 -0.131 -0.137
H23 4.343 0.497 -0.511
C24 -0.314 0.157 -0.358
C25 0.964 0.521 -0.970
C26 3.384 0.663 -0.976
C27 0.949 1.126 -2.233
C28 -2.992 -0.588 0.840

Bonds of each atom but hydrogen, with their lengths:
O1: N4 1.222
O2: N4 1.223
C3: H5 1.080, C6 1.389, C21 1.381
N4: O1 1.222, O2 1.223, C15 1.465
C6: C3 1.389, H11 1.082, C19 1.399
C7: H16 1.079, C21 1.386, C28 1.385
C8: H13 1.083, C19 1.462, C24 1.343
C9: C15 1.385, H17 1.077, C27 1.386
F12: C21 1.341
C15: N4 1.465, C9 1.385, C26 1.388
C18: H14 1.080, C25 1.401, C26 1.384
C19: C6 1.399, C8 1.462, C28 1.402
C21: C3 1.381, C7 1.386, F12 1.341
C24: C8 1.343, H20 1.084, C25 1.463
C25: C18 1.401, C24 1.463, C27 1.401
C26: C15 1.388, C18 1.384, H23 1.079
C27: C9 1.386, H10 1.082, C25 1.401
C28: C7 1.385, C19 1.402, H22 1.080

Double bonds: O1=N4, C8=C24
Aromatic bonds: C3:C6, C3:C21, C6:C19, C7:C21, C7:C28, C9:C15, C9:C27, C15:C26, C18:C25, C18:C26, C19:C28, C25:C27

SMILES: O=[N+]([O-])c1ccc(/C=C/c2ccc(F)cc2)cc1

Atoms in the order of the SMILES: O1, N4, O2, C15, C26, C18, C25, C24, C8, C19, C28, C7, C21, F12, C3, C6, C27, C9

---

atom x y z
H1 -1.993 1.800 -0.433
C2 -0.558 0.434 0.357
C3 -0.274 1.342 1.502
H4 -0.806 2.281 -2.548
C5 0.778 1.058 2.530
H6 -1.257 -3.852 -0.975
C7 0.735 -2.871 -0.923
H8 1.581 -2.831 -0.253
H9 -0.827 -1.491 -1.629
H10 1.050 0.439 -1.551
H11 0.949 3.180 1.863
H12 0.965 -3.162 -1.937
H13 0.201 2.645 -1.143
H14 1.373 0.164 2.422
C15 -0.588 -3.279 -0.353
H16 -1.146 1.871 1.866
H17 1.718 1.964 0.743
H18 -0.633 -3.510 0.701
O19 0.699 0.976 -2.268
C20 -0.178 -0.853 0.359
H21 0.310 -1.240 1.248
H22 -1.788 0.351 -1.410
H23 0.566 1.338 3.549
C24 -1.255 1.088 -0.810
C25 -0.275 1.839 -1.707
C26 1.001 2.156 1.527
C27 -0.350 -1.836 -0.726

Bonds of each atom but hydrogen, with their lengths:
C2: C3 1.489, C20 1.342, C24 1.508
C3: C2 1.489, C5 1.498, H16 1.083, C26 1.513
C5: C3 1.498, H14 1.079, H23 1.078, C26 1.504
C7: H8 1.080, H12 1.080, C15 1.497, C27 1.512
C15: H6 1.078, C7 1.497, H18 1.080, C27 1.509
O19: H10 0.962, C25 1.417
C20: C2 1.342, H21 1.085, C27 1.474
C24: H1 1.093, C2 1.508, H22 1.090, C25 1.526
C25: H4 1.088, H13 1.093, O19 1.417, C24 1.526
C26: C3 1.513, C5 1.504, H11 1.079, H17 1.080
C27: C7 1.512, H9 1.078, C15 1.509, C20 1.474

Double bond: C2=C20

SMILES: OCC/C(=C\C1CC1)C1CC1

Atoms in the order of the SMILES: O19, C25, C24, C2, C20, C27, C7, C15, C3, C5, C26